Tautomeric equilibria (computed, gas phase, 298.15 K, ±0.2 to 0.9 kcal/mol)

tautomer A	tautomer B	ΔH (A to B) (kcal/mol)	ΔG (A to B) (kcal/mol)	B at equilibrium (%)
Cc1nc(S(C)(=O)=O)c[nH]1	Cc1ncc(S(C)(=O)=O)[nH]1	0.7	0.6	27
Cc1nc(S(C)(=O)=O)c[nH]1	C=C1NC=C(S(C)(=O)=O)N1	26.8	27.3	<1
CC(Br)=NO	CC(Br)N=O	18.0	17.6	<1
O=Cc1c[nH]c2cc(C3CC3)ccc12	O=CC1C=Nc2cc(C3CC3)ccc21	16.3	15.9	<1
O=Cc1c[nH]c2cc(C3CC3)ccc12	OC=C1C=Nc2cc(C3CC3)ccc21	15.6	15.5	<1
Cc1coc(Cc2ccccc2)n1	CC1=COC(=Cc2ccccc2)N1	19.6	19.9	<1
C#Cc1c[nH]c([N+](=O)[O-])n1	C#Cc1cnc([N+](=O)[O-])[nH]1	-0.7	-0.8	78
COC(=O)C1CCSCC1	COC(O)=C1CCSCC1	27.2	26.8	<1
COC(=O)C1C=CC(Cl)C=C1	COC(O)=C1C=CC(Cl)C=C1	15.6	15.3	<1
C#Cc1ccc(OC(C)=O)o1	C#Cc1ccc(OC(=C)O)o1	24.9	25.1	<1
NC(=O)C1CCC(CO)C(C2CC2)C1	N=C(O)C1CCC(CO)C(C2CC2)C1	11.5	12.4	<1
NC(=O)C1CCC(CO)C(C2CC2)C1	NC(O)=C1CCC(CO)C(C2CC2)C1	24.2	24.9	<1
CC(NC(=O)Nc1conn1)C(c1ccn[nH]1)c1ncc[nH]1	CC(NC(=O)Nc1conn1)C(=C1NC=CN1)c1ccn[nH]1	22.3	20.9	<1
CC(NC(=O)Nc1conn1)C(c1ccn[nH]1)c1ncc[nH]1	CC(NC(=O)Nc1conn1)C(=C1NC=CN1)c1cc[nH]n1	21.2	21.1	<1
CC(NC(=O)Nc1conn1)C(c1ccn[nH]1)c1ncc[nH]1	CC(N=C(O)Nc1conn1)C(=C1NC=CN1)c1ccn[nH]1	37.8	37.2	<1
CC(NC(=O)Nc1conn1)C(c1ccn[nH]1)c1ncc[nH]1	CC(NC(O)=Nc1conn1)C(c1ccn[nH]1)c1ncc[nH]1	10.9	11.1	<1
CC(C)c1nc2ccc(C(F)(F)F)cc2[nH]1	CC(C)c1nc2cc(C(F)(F)F)ccc2[nH]1	0.1	0.1	44
CC(C)c1nc2ccc(C(F)(F)F)cc2[nH]1	CC(C)=C1Nc2ccc(C(F)(F)F)cc2N1	20.4	18.8	<1
CCC(=O)F	CC=C(O)F	24.1	23.2	<1